# Bond dissociation enthalpies, calculated (isolated molecules, 298.15 K, ±0.5 kcal/mol)

## CC(=O)C1C=CCC=C1

bond: radicals formed; bond dissociation enthalpy (kcal/mol)
C-H: CC(=O)C1[C]=CCC=C1 + hydrogen atom ([H]); 109.9
C-H: CC(=O)C1C=[C]CC=C1 + hydrogen atom ([H]); 109.8
C-H: [CH2]C(=O)C1C=CCC=C1 + hydrogen atom ([H]); 95.8
C-C: methyl radical ([CH3]) + O=[C]C1C=CCC=C1; 84.4
C-H: CC(=O)C1C=C[CH]C=C1 + hydrogen atom ([H]); 75.5
C-H: CC(=O)[C]1C=CCC=C1 + hydrogen atom ([H]); 69.1
C-C: acetyl radical (C[C]=O) + [CH]1C=CCC=C1; 58.1

## CC(C)C1C=CCC=C1

C-H: CC(C)C1C=[C]CC=C1 + hydrogen atom ([H]); 109.5
C-H: CC(C)C1[C]=CCC=C1 + hydrogen atom ([H]); 109.1
C-H: [CH2]C(C)C1C=CCC=C1 + hydrogen atom ([H]); 101.2
C-H: C[C](C)C1C=CCC=C1 + hydrogen atom ([H]); 96.7
C-C: methyl radical ([CH3]) + C[CH]C1C=CCC=C1; 88.5
C-H: CC(C)C1C=C[CH]C=C1 + hydrogen atom ([H]); 75.6
C-H: CC(C)[C]1C=CCC=C1 + hydrogen atom ([H]); 75.1
C-C: isopropyl radical (C[CH]C) + [CH]1C=CCC=C1; 62.8

## CC1C=CCC=C1

C-H: CC1[C]=CCC=C1 + hydrogen atom ([H]); 109.8
C-H: CC1C=[C]CC=C1 + hydrogen atom ([H]); 109.6
C-H: [CH2]C1C=CCC=C1 + hydrogen atom ([H]); 102.3
C-H: CC1C=C[CH]C=C1 + hydrogen atom ([H]); 75.8
C-H: C[C]1C=CCC=C1 + hydrogen atom ([H]); 74.4
C-C: methyl radical ([CH3]) + [CH]1C=CCC=C1; 65.0

## CCC1C=CCC=C1

C-H: CCC1[C]=CCC=C1 + hydrogen atom ([H]); 109.7
C-H: CCC1C=[C]CC=C1 + hydrogen atom ([H]); 109.6
C-H: [CH2]CC1C=CCC=C1 + hydrogen atom ([H]); 101.4
C-H: C[CH]C1C=CCC=C1 + hydrogen atom ([H]); 99.3
C-C: methyl radical ([CH3]) + [CH2]C1C=CCC=C1; 90.4
C-H: CCC1C=C[CH]C=C1 + hydrogen atom ([H]); 75.7
C-H: CC[C]1C=CCC=C1 + hydrogen atom ([H]); 74.6
C-C: ethyl radical ([CH2]C) + [CH]1C=CCC=C1; 64.1